## Computed tautomers (isolated molecules, 298.15 K, machine-learned potential, ±0.5 kcal/mol)

| tautomer A | tautomer B | ΔH (A to B) (kcal/mol) | ΔG (A to B) (kcal/mol) |
| --- | --- | --- | --- |
| COC(=O)c1cc(O)n[nH]1 | COC(O)=C1CC(=O)N=N1 | 34.9 | 34.8 |
| COC(=O)c1cc(O)n[nH]1 | COC(=O)C1=NN=C(O)C1 | 18.7 | 18.5 |
| COC(=O)c1cc(O)n[nH]1 | COC(=O)C1CC(=O)N=N1 | 22.0 | 21.6 |
| COC(=O)c1cc(O)n[nH]1 | COC(=O)C1C=C(O)N=N1 | 31.5 | 31.2 |
| COC(=O)c1cc(S(C)(=O)=O)n[nH]1 | COC(=O)c1cc(S(C)(=O)=O)[nH]n1 | 2.1 | 2.2 |
| COC(=O)c1cc(S(C)(=O)=O)n[nH]1 | COC(O)=C1C=C(S(C)(=O)=O)N=N1 | 29.6 | 29.9 |
| COC(=O)c1cc(S(C)(=O)=O)n[nH]1 | COC(=O)C1C=C(S(C)(=O)=O)N=N1 | 33.8 | 33.5 |
| COc1cc(-c2ccccc2)[nH]n1 | COc1cc(-c2ccccc2)n[nH]1 | 1.9 | 2.0 |
| COc1cc(Br)[nH]n1 | COc1cc(Br)n[nH]1 | 1.5 | 1.5 |
| COc1cc(Br)n[nH]1 | COc1cc(Br)[nH]n1 | -1.5 | -1.5 |
| COc1cc(C#N)[nH]n1 | COc1cc(C#N)n[nH]1 | 1.3 | 1.3 |
| COc1cc(C(C)C)[nH]n1 | COc1cc(C(C)C)n[nH]1 | 2.0 | 2.0 |
| COc1cc(C(C)C)n[nH]1 | COc1cc(C(C)C)[nH]n1 | -2.0 | -2.0 |
| COc1cc(C)[nH]n1 | COc1cc(C)n[nH]1 | 2.3 | 2.5 |
| COc1cc(C2CC2)n[nH]1 | COc1cc(C2CC2)[nH]n1 | -2.0 | -2.1 |
| COc1cc(Cc2ccccc2)[nH]n1 | COc1cc(Cc2ccccc2)n[nH]1 | 2.3 | 2.3 |
| COc1cc(N(C)C)n[nH]1 | COc1cc(N(C)C)[nH]n1 | -0.5 | -0.6 |